Proton affinities of C=CCOc1cccc(Cl)c1 (calculated, isolated molecules, 298.15 K, from a machine-learned potential, ±0.5 kcal/mol)

ion formed: atom; proton affinity (kcal/mol)
C=CC[OH+]c1cccc(Cl)c1: O; 189.0